Acidities (computed, gas phase, 298.15 K, machine-learned potential, ±2 kJ/mol)

COCC(=O)N(C)CN(C)C:

ion formed: atom; deprotonation enthalpy (kJ/mol)
CO[CH-]C(=O)N(C)CN(C)C: C; 1556.1

COCC(=O)N(C)CNC(C)=O:

COCC(=O)N(C)C[N-]C(C)=O: N; 1462.3
CO[CH-]C(=O)N(C)CNC(C)=O: C; 1520.5
[CH2-]C(=O)NCN(C)C(=O)COC: C; 1539.9

COCC(=O)N(C)CSC:

CO[CH-]C(=O)N(C)CSC: C; 1538.3

COCC(=O)N(C)C[N+](=O)[O-]:

COCC(=O)N(C)[CH-][N+](=O)[O-]: C; 1435.2
CO[CH-]C(=O)N(C)C[N+](=O)[O-]: C; 1512.7

COCC(=O)N(C)Cc1ccccc1:

CO[CH-]C(=O)N(C)Cc1ccccc1: C; 1549.9

COCCN(C)C(=O)COC(C)=O:

[CH2-]C(=O)OCC(=O)N(C)CCOC: C; 1523.0
COCCN(C)C(=O)[CH-]OC(C)=O: C; 1546.3